Isomers (calculated, isolated molecules, 298.15 K):

C12H20O (±0.01 eV):

| isomer | ΔH relative to the lowest isomer listed (eV) |
| --- | --- |
| COC[C@@H]1C=CCC[C@H]1C1CCC1 | 0.000 |
| COC[C@@H]1C=CCC[C@@H]1C1CCC1 | 0.040 |

C7H6F4O2 (±0.02 eV):

| isomer | ΔH relative to the lowest isomer listed (eV) |
| --- | --- |
| C=C/C=C(\CF)C(=O)OC(F)(F)F | 0.000 |
| C=C/C=C(\OC(F)(F)F)C(=O)CF | 0.656 |

C10H16O2 (±0.01 eV):

| isomer | ΔH relative to the lowest isomer listed (eV) |
| --- | --- |
| C=C[C@@H]1CCC[C@H](C(=O)OC)C1 | 0.000 |
| C=C[C@@H]1CCC[C@@H](C(=O)OC)C1 | 0.023 |